# Torsional energies, computed (gas phase, the rest relaxed at each angle, atoms numbered as in the SMILES, hydrogens last, machine-learned potential, ±0.1 kcal/mol)

## C[S@@](=O)CC[SiH3]

C1-S2-C4-C5 angle (degrees): energy (kcal/mol)
-165: 0.0
-150: 0.9
-135: 2.2
-120: 3.0
-105: 2.6
-90: 1.3
-75: 0.4
-60: 0.3
-45: 1.2
-30: 2.7
-15: 4.3
0: 5.3
15: 4.9
30: 3.6
45: 2.0
60: 1.1
75: 0.9
90: 1.5
105: 2.6
120: 3.5
135: 3.3
150: 2.2
165: 0.8
180: 0.0

## C[C@@H]1CC[C@@H]1[Si](C)(C)C

C4-C5-Si6-C7 angle (degrees): energy (kcal/mol)
-165: 0.0
-150: 0.7
-135: 1.6
-120: 2.3
-105: 2.5
-90: 1.9
-75: 1.0
-60: 0.2
-45: 0.0
-30: 0.5
-15: 1.5
0: 2.3
15: 2.5
30: 1.9
45: 0.9
60: 0.1
75: 0.0
90: 0.6
105: 1.6
120: 2.3
135: 2.4
150: 1.8
165: 0.8
180: 0.1